Calculated enthalpies of homolysis (gas phase, 298.15 K, machine-learned potential, ±2 kJ/mol)

C=CC=CC=CS(C)=O

bond: radicals formed | enthalpy of homolysis (kJ/mol)
- C-C: vinyl radical, [CH]=C + [CH]=CC=CS(C)=O | 495
- C-C: [CH]=CC=C + [CH]=CS(C)=O | 494
- C-S: [CH]=CC=CC=C + C[S]=O | 276
- C-S: C=CC=CC=C[S]=O + methyl radical, [CH3] | 203
- C-H: [CH]=CC=CC=CS(C)=O + hydrogen atom, [H] | 475
- C-H: C=[C]C=CC=CS(C)=O + hydrogen atom, [H] | 401
- C-H: C=C[C]=CC=CS(C)=O + hydrogen atom, [H] | 435
- C-H: C=CC=[C]C=CS(C)=O + hydrogen atom, [H] | 432
- C-H: C=CC=C[C]=CS(C)=O + hydrogen atom, [H] | 410
- C-H: C=CC=CC=[C]S(C)=O + hydrogen atom, [H] | 456
- C-H: [CH2]S(=O)C=CC=CC=C + hydrogen atom, [H] | 428

C=CC=CC=C[N+](=O)[O-]

- C-C: vinyl radical, [CH]=C + [CH]=CC=C[N+](=O)[O-] | 496
- C-C: [CH]=CC=C + [CH]=C[N+](=O)[O-] | 510
- C-H: [CH]=CC=CC=C[N+](=O)[O-] + hydrogen atom, [H] | 469
- C-H: C=[C]C=CC=C[N+](=O)[O-] + hydrogen atom, [H] | 397
- C-H: C=C[C]=CC=C[N+](=O)[O-] + hydrogen atom, [H] | 436
- C-H: C=CC=[C]C=C[N+](=O)[O-] + hydrogen atom, [H] | 428
- C-H: C=CC=C[C]=C[N+](=O)[O-] + hydrogen atom, [H] | 418
- C-H: C=CC=CC=[C][N+](=O)[O-] + hydrogen atom, [H] | 491
- C-N: [CH]=CC=CC=C + O=[N+][O-] | 306